# Calculated bond strengths (gas phase, 298.15 K, some bonds left out, ±2 kJ/mol)

## O=Cc1cc2c(c(NCc3ccccc3)c1)CCC2

{"bond": "C-C", "radicals_formed": "[CH]=O + [c]1cc2c(c(NCc3ccccc3)c1)CCC2", "bond_dissociation_enthalpy_kj_per_mol": 419.4}
{"bond": "C-N", "radicals_formed": "O=Cc1c[c]c2c(c1)CCC2 + [NH]Cc1ccccc1", "bond_dissociation_enthalpy_kj_per_mol": 429.3}
{"bond": "C-N", "radicals_formed": "[NH]c1cc(C=O)cc2c1CCC2 + [CH2]c1ccccc1", "bond_dissociation_enthalpy_kj_per_mol": 259.5}
{"bond": "C-C", "radicals_formed": "[CH2]Nc1cc(C=O)cc2c1CCC2 + [c]1ccccc1", "bond_dissociation_enthalpy_kj_per_mol": 394.8}
{"bond": "C-H", "radicals_formed": "O=[C]c1cc2c(c(NCc3ccccc3)c1)CCC2 + [H]", "bond_dissociation_enthalpy_kj_per_mol": 380.2}
{"bond": "C-H", "radicals_formed": "O=Cc1[c]c2c(c(NCc3ccccc3)c1)CCC2 + [H]", "bond_dissociation_enthalpy_kj_per_mol": 477.8}
{"bond": "N-H", "radicals_formed": "O=Cc1cc2c(c([N]Cc3ccccc3)c1)CCC2 + [H]", "bond_dissociation_enthalpy_kj_per_mol": 376.5}
{"bond": "C-H", "radicals_formed": "O=Cc1cc2c(c(N[CH]c3ccccc3)c1)CCC2 + [H]", "bond_dissociation_enthalpy_kj_per_mol": 336.1}
{"bond": "C-H", "radicals_formed": "O=Cc1cc2c(c(NCc3[c]cccc3)c1)CCC2 + [H]", "bond_dissociation_enthalpy_kj_per_mol": 471.2}
{"bond": "C-H", "radicals_formed": "O=Cc1cc2c(c(NCc3c[c]ccc3)c1)CCC2 + [H]", "bond_dissociation_enthalpy_kj_per_mol": 470.6}
{"bond": "C-H", "radicals_formed": "O=Cc1cc2c(c(NCc3cc[c]cc3)c1)CCC2 + [H]", "bond_dissociation_enthalpy_kj_per_mol": 472.1}
{"bond": "C-H", "radicals_formed": "O=Cc1[c]c(NCc2ccccc2)c2c(c1)CCC2 + [H]", "bond_dissociation_enthalpy_kj_per_mol": 475.4}
{"bond": "C-H", "radicals_formed": "O=Cc1cc2c(c(NCc3ccccc3)c1)[CH]CC2 + [H]", "bond_dissociation_enthalpy_kj_per_mol": 354.5}
{"bond": "C-H", "radicals_formed": "O=Cc1cc2c(c(NCc3ccccc3)c1)C[CH]C2 + [H]", "bond_dissociation_enthalpy_kj_per_mol": 406.0}
{"bond": "C-H", "radicals_formed": "O=Cc1cc2c(c(NCc3ccccc3)c1)CC[CH]2 + [H]", "bond_dissociation_enthalpy_kj_per_mol": 366.6}

## COC(=O)C(C)OS(C)(=O)=O

{"bond": "C-O", "radicals_formed": "[CH3] + CC(OS(C)(=O)=O)C([O])=O", "bond_dissociation_enthalpy_kj_per_mol": 378.8}
{"bond": "C-O", "radicals_formed": "C[O] + CC([C]=O)OS(C)(=O)=O", "bond_dissociation_enthalpy_kj_per_mol": 423.7}
{"bond": "C-C", "radicals_formed": "CO[C]=O + C[CH]OS(C)(=O)=O", "bond_dissociation_enthalpy_kj_per_mol": 380.2}
{"bond": "C-C", "radicals_formed": "COC(=O)[CH]OS(C)(=O)=O + [CH3]", "bond_dissociation_enthalpy_kj_per_mol": 365.8}
{"bond": "C-O", "radicals_formed": "C[CH]C(=O)OC + CS([O])(=O)=O", "bond_dissociation_enthalpy_kj_per_mol": 339.1}
{"bond": "O-S", "radicals_formed": "COC(=O)C(C)[O] + C[S](=O)=O", "bond_dissociation_enthalpy_kj_per_mol": 351.9}
{"bond": "C-S", "radicals_formed": "COC(=O)C(C)O[S](=O)=O + [CH3]", "bond_dissociation_enthalpy_kj_per_mol": 330.1}
{"bond": "C-H", "radicals_formed": "[CH2]OC(=O)C(C)OS(C)(=O)=O + [H]", "bond_dissociation_enthalpy_kj_per_mol": 419.0}
{"bond": "C-H", "radicals_formed": "COC(=O)[C](C)OS(C)(=O)=O + [H]", "bond_dissociation_enthalpy_kj_per_mol": 385.1}
{"bond": "C-H", "radicals_formed": "[CH2]C(OS(C)(=O)=O)C(=O)OC + [H]", "bond_dissociation_enthalpy_kj_per_mol": 433.3}
{"bond": "C-H", "radicals_formed": "[CH2]S(=O)(=O)OC(C)C(=O)OC + [H]", "bond_dissociation_enthalpy_kj_per_mol": 438.3}

## CCC(N)C(=O)OCC=O

{"bond": "C-C", "radicals_formed": "[CH3] + [CH2]C(N)C(=O)OCC=O", "bond_dissociation_enthalpy_kj_per_mol": 379.6}
{"bond": "C-C", "radicals_formed": "[CH2]C + N[CH]C(=O)OCC=O", "bond_dissociation_enthalpy_kj_per_mol": 293.4}
{"bond": "C-N", "radicals_formed": "CC[CH]C(=O)OCC=O + [NH2]", "bond_dissociation_enthalpy_kj_per_mol": 337.8}
{"bond": "C-C", "radicals_formed": "CC[CH]N + O=[C]OCC=O", "bond_dissociation_enthalpy_kj_per_mol": 373.4}
{"bond": "C-O", "radicals_formed": "CCC(N)[C]=O + [O]CC=O", "bond_dissociation_enthalpy_kj_per_mol": 417.6}
{"bond": "C-C", "radicals_formed": "[CH2]OC(=O)C(N)CC + [CH]=O", "bond_dissociation_enthalpy_kj_per_mol": 340.6}
{"bond": "C-H", "radicals_formed": "[CH2]CC(N)C(=O)OCC=O + [H]", "bond_dissociation_enthalpy_kj_per_mol": 424.7}
{"bond": "C-H", "radicals_formed": "C[CH]C(N)C(=O)OCC=O + [H]", "bond_dissociation_enthalpy_kj_per_mol": 417.9}
{"bond": "C-H", "radicals_formed": "CC[C](N)C(=O)OCC=O + [H]", "bond_dissociation_enthalpy_kj_per_mol": 331.2}
{"bond": "N-H", "radicals_formed": "CCC([NH])C(=O)OCC=O + [H]", "bond_dissociation_enthalpy_kj_per_mol": 428.9}
{"bond": "C-H", "radicals_formed": "CCC(N)C(=O)O[CH]C=O + [H]", "bond_dissociation_enthalpy_kj_per_mol": 379.8}
{"bond": "C-H", "radicals_formed": "CCC(N)C(=O)OC[C]=O + [H]", "bond_dissociation_enthalpy_kj_per_mol": 375.3}

## OCc1ccc2cc[nH]c2c1

{"bond": "C-O", "radicals_formed": "[OH] + [CH2]c1ccc2cc[nH]c2c1", "bond_dissociation_enthalpy_kj_per_mol": 337.9}
{"bond": "C-C", "radicals_formed": "[CH2]O + [c]1ccc2cc[nH]c2c1", "bond_dissociation_enthalpy_kj_per_mol": 416.3}
{"bond": "O-H", "radicals_formed": "[O]Cc1ccc2cc[nH]c2c1 + [H]", "bond_dissociation_enthalpy_kj_per_mol": 437.0}
{"bond": "C-H", "radicals_formed": "O[CH]c1ccc2cc[nH]c2c1 + [H]", "bond_dissociation_enthalpy_kj_per_mol": 346.7}
{"bond": "C-H", "radicals_formed": "OCc1[c]cc2cc[nH]c2c1 + [H]", "bond_dissociation_enthalpy_kj_per_mol": 472.7}
{"bond": "C-H", "radicals_formed": "OCc1c[c]c2cc[nH]c2c1 + [H]", "bond_dissociation_enthalpy_kj_per_mol": 472.8}
{"bond": "C-H", "radicals_formed": "OCc1ccc2[c]c[nH]c2c1 + [H]", "bond_dissociation_enthalpy_kj_per_mol": 501.4}
{"bond": "C-H", "radicals_formed": "OCc1ccc2c[c][nH]c2c1 + [H]", "bond_dissociation_enthalpy_kj_per_mol": 498.3}
{"bond": "N-H", "radicals_formed": "OCc1ccc2c(c1)[N]C=C2 + [H]", "bond_dissociation_enthalpy_kj_per_mol": 385.9}
{"bond": "C-H", "radicals_formed": "OCc1[c]c2[nH]ccc2cc1 + [H]", "bond_dissociation_enthalpy_kj_per_mol": 478.3}